Reaction enthalpies from bond strengths (calculated, gas phase, 298.15 K, bond dissociation enthalpies in kJ/mol, from a machine-learned potential, ±2 kJ/mol):

CC(CBr)CC1CC1 + ClCl → CC(CCl)CBr + ClC1CC1
Broken: C-C in CC(CBr)CC1CC1 415, Cl-Cl in ClCl 242
Formed: C-Cl in CC(CCl)CBr 358, C-Cl in ClC1CC1 384
ΔH = 657 - 742 = -85 kJ/mol

CC(CC#N)CC(C)(C)C + N → CC(N)CC#N + CC(C)(C)C
Broken: C-C in CC(CC#N)CC(C)(C)C 367, N-H in N 449
Formed: C-N in CC(N)CC#N 369, C-H in CC(C)(C)C 429
ΔH = 816 - 798 = 18 kJ/mol